Computed vibrations (isolated molecules, harmonic):

C[C@](Br)(C[Si](C)(C)C)[C@H](Oc1ccc(N)cc1C(F)F)C(N)=O, C15H23BrF2N2O2Si

Frequencies (harmonic, cm-1): 20, 22, 34, 46, 69, 70, 75, 93, 112, 116, 129, 144, 153, 154, 164, 175, 183, 189, 201, 220, 231, 251, 256, 266, 278, 288, 291, 302, 318, 324, 368, 386, 391, 395, 435, 460, 473, 550, 554, 557, 577, 595, 607, 620, 637, 645, 673, 682, 691, 693, 704, 712, 737, 741, 783, 791, 815, 825, 844, 865, 875, 880, 898, 902, 937, 942, 982, 1012, 1057, 1061, 1082, 1102, 1109, 1122, 1126, 1172, 1206, 1224, 1241, 1256, 1279, 1285, 1288, 1295, 1303, 1320, 1333, 1349, 1371, 1380, 1408, 1414, 1423, 1456, 1461, 1463, 1466, 1471, 1474, 1486, 1491, 1496, 1504, 1542, 1629, 1649, 1662, 1681, 1753, 3018, 3025, 3025, 3031, 3033, 3094, 3099, 3100, 3106, 3109, 3110, 3114, 3116, 3117, 3126, 3152, 3178, 3196, 3209, 3565, 3581, 3666, 3722
Zero-point energy: 9.968 eV
Entropy at 298.15 K (vibrations below 60 cm^-1 counted as 60): 736.1 J/(mol K)
Rotational constants (GHz): 0.295, 0.132, 0.106

C[C@](Br)(c1cncnc1)c1nc(NO)n[nH]1, C8H9BrN6O

Frequencies (harmonic, cm-1): 24, 36, 57, 86, 98, 137, 156, 190, 246, 265, 276, 278, 302, 323, 338, 402, 413, 455, 503, 549, 583, 635, 658, 692, 738, 745, 783, 808, 848, 911, 930, 991, 1016, 1024, 1045, 1047, 1051, 1074, 1096, 1140, 1160, 1178, 1201, 1225, 1275, 1302, 1372, 1384, 1412, 1417, 1453, 1461, 1469, 1487, 1495, 1500, 1572, 1585, 1601, 1626, 3055, 3143, 3151, 3169, 3181, 3198, 3541, 3659, 3830
Zero-point energy: 5.025 eV
Entropy at 298.15 K (vibrations below 60 cm^-1 counted as 60): 513.6 J/(mol K)
Rotational constants (GHz): 0.544, 0.319, 0.230

C[C@](Br)(c1conn1)[C@]1(F)CC[C@@H]2CC[C@](S)(C(=O)O)[C@@H]21, C13H16BrFN2O3S

Frequencies (harmonic, cm-1): 44, 67, 80, 84, 100, 107, 130, 146, 164, 185, 202, 232, 252, 266, 279, 286, 293, 306, 320, 345, 351, 387, 394, 418, 431, 462, 517, 532, 563, 622, 644, 672, 683, 687, 709, 731, 755, 768, 784, 790, 811, 864, 869, 893, 912, 927, 954, 977, 983, 988, 1013, 1033, 1035, 1048, 1055, 1077, 1101, 1110, 1123, 1146, 1158, 1180, 1205, 1217, 1218, 1232, 1263, 1268, 1273, 1299, 1316, 1326, 1331, 1341, 1342, 1353, 1368, 1376, 1395, 1416, 1424, 1478, 1492, 1493, 1501, 1505, 1509, 1603, 1804, 2655, 3043, 3065, 3070, 3073, 3076, 3088, 3100, 3104, 3118, 3128, 3146, 3167, 3172, 3298, 3610
Zero-point energy: 7.768 eV
Entropy at 298.15 K (vibrations below 60 cm^-1 counted as 60): 588.6 J/(mol K)
Rotational constants (GHz): 0.353, 0.239, 0.188

C[C@](Br)(c1conn1)[C@]1(F)CC[C@@H]2CC[C@@](S)(C(=O)O)[C@H]21, C13H16BrFN2O3S

Frequencies (harmonic, cm-1): 34, 50, 56, 62, 88, 99, 115, 137, 151, 163, 184, 199, 215, 257, 279, 292, 312, 317, 326, 329, 343, 363, 395, 400, 415, 440, 479, 510, 544, 597, 605, 623, 629, 641, 674, 698, 738, 770, 792, 803, 830, 849, 860, 906, 919, 935, 969, 970, 979, 986, 1014, 1020, 1026, 1040, 1070, 1097, 1114, 1120, 1137, 1155, 1157, 1166, 1169, 1202, 1212, 1232, 1244, 1278, 1297, 1301, 1306, 1326, 1327, 1341, 1347, 1362, 1366, 1407, 1414, 1419, 1447, 1476, 1495, 1499, 1506, 1509, 1512, 1617, 1802, 2688, 3020, 3036, 3041, 3062, 3064, 3087, 3090, 3108, 3113, 3138, 3142, 3158, 3172, 3298, 3770
Zero-point energy: 7.739 eV
Entropy at 298.15 K (vibrations below 60 cm^-1 counted as 60): 606.1 J/(mol K)
Rotational constants (GHz): 0.342, 0.209, 0.188